Proton affinities (computed, isolated molecules, 298.15 K, ±0.5 kcal/mol)

**c1occ2c1CCCN2**

| ion formed | atom | proton affinity (kcal/mol) |
| --- | --- | --- |
| c1occ2c1CCC[NH2+]2 | N | 218.5 |

**c1occ2c1CCCO2**

| ion formed | atom | proton affinity (kcal/mol) |
| --- | --- | --- |
| c1occ2c1CCC[OH+]2 | O | 186.7 |

**c1occ2c1CCN2**

| ion formed | atom | proton affinity (kcal/mol) |
| --- | --- | --- |
| c1occ2c1CC[NH2+]2 | N | 216.4 |

**c1occ2c1CCNC2**

| ion formed | atom | proton affinity (kcal/mol) |
| --- | --- | --- |
| c1occ2c1CC[NH2+]C2 | N | 224.4 |

**c1occ2c1COCN2**

| ion formed | atom | proton affinity (kcal/mol) |
| --- | --- | --- |
| c1occ2c1COC[NH2+]2 | N | 214.9 |

**c1onc2c1CCCN2**

| ion formed | atom | proton affinity (kcal/mol) |
| --- | --- | --- |
| c1o[nH+]c2c1CCCN2 | N | 221.2 |
| c1onc2c1CCC[NH2+]2 | N | 208.9 |